Acidities, computed (isolated molecules, 298.15 K, ±0.019 eV)

OCCC1CCC1

ion formed: atom, deprotonation enthalpy (eV)
[O-]CCC1CCC1: O, 16.288

OCCCC1CO1

[O-]CCCC1CO1: O, 16.149

OCCCCB(O)O

[O-]B(O)CCCCO: O, 15.428

OCCCCC1CC1

[O-]CCCCC1CC1: O, 16.253

OCCCCCl

[O-]CCCCCl: O, 15.968

OCCCCF

[O-]CCCCF: O, 16.059

OCCCF

[O-]CCCF: O, 16.095

OCCCS

OCCC[S-]: S, 14.912

OCCCl

[O-]CCCl: O, 15.935

OCCOC(F)(F)F

[O-]CCOC(F)(F)F: O, 15.866

OCCc1ccccc1

[O-]CCc1ccccc1: O, 16.136